## Bonds broken and formed (calculated, isolated molecules, 298.15 K, bond dissociation enthalpies in kcal/mol, ±0.5 kcal/mol)

O=CCOC(=O)CBr + hydrogen chloride (Cl) → ClCBr + O=CCOC=O
Broken: C-C in O=CCOC(=O)CBr 90.9, Cl-H in hydrogen chloride (Cl) 103.0
Formed: C-Cl in ClCBr 79.5, C-H in O=CCOC=O 100.5
ΔH = 193.9 - 180.0 = 13.9 kcal/mol